Vibrations (computed, isolated molecules, harmonic)

**ClCCO/C=C\c1ccc(Cl)cc1, C10H10Cl2O**

Frequencies (harmonic, cm-1): 16, 34, 60, 84, 110, 125, 204, 256, 270, 304, 338, 374, 416, 441, 466, 563, 632, 642, 721, 759, 765, 790, 798, 823, 840, 854, 932, 966, 987, 1006, 1034, 1070, 1080, 1121, 1126, 1142, 1203, 1223, 1236, 1278, 1292, 1313, 1334, 1345, 1403, 1431, 1454, 1499, 1517, 1532, 1608, 1642, 1705, 3049, 3095, 3132, 3151, 3165, 3179, 3187, 3206, 3212, 3242
Zero-point energy: 465.2 kJ/mol
Entropy at 298.15 K (vibrations below 60 cm^-1 counted as 60): 478.2 J/(mol K)
Rotational constants (GHz): 1.665, 0.183, 0.171

**O=C(O)[C@H](NC1CC1)c1ccc(Cl)cc1, C11H12ClNO2**

Frequencies (harmonic, cm-1): 28, 38, 50, 66, 92, 119, 141, 170, 256, 272, 328, 350, 375, 408, 414, 455, 501, 561, 604, 636, 658, 680, 730, 761, 768, 786, 838, 844, 846, 851, 877, 934, 965, 986, 990, 1035, 1044, 1050, 1077, 1118, 1121, 1140, 1145, 1175, 1198, 1200, 1204, 1222, 1252, 1270, 1295, 1319, 1354, 1406, 1416, 1444, 1461, 1488, 1515, 1528, 1623, 1643, 1815, 3077, 3104, 3149, 3157, 3179, 3181, 3212, 3213, 3240, 3253, 3528, 3764
Zero-point energy: 562.2 kJ/mol
Entropy at 298.15 K (vibrations below 60 cm^-1 counted as 60): 502.2 J/(mol K)
Rotational constants (GHz): 0.751, 0.313, 0.254

**Cc1cccc2ccc(S(=O)(=O)N[C@H]3NCc4scnc4N3)cc12, C16H16N4O2S2**

Frequencies (harmonic, cm-1): 8, 34, 40, 60, 92, 114, 128, 163, 175, 187, 193, 208, 243, 247, 277, 282, 330, 345, 354, 366, 405, 415, 453, 472, 490, 506, 516, 518, 520, 524, 542, 548, 580, 593, 641, 663, 674, 696, 708, 720, 730, 767, 786, 795, 796, 831, 838, 857, 876, 880, 913, 914, 931, 939, 975, 991, 996, 1002, 1055, 1064, 1082, 1089, 1094, 1119, 1120, 1148, 1165, 1186, 1192, 1194, 1229, 1264, 1266, 1285, 1291, 1328, 1342, 1352, 1361, 1384, 1398, 1403, 1415, 1420, 1426, 1448, 1472, 1487, 1491, 1494, 1498, 1510, 1515, 1543, 1625, 1632, 1640, 1669, 3036, 3046, 3087, 3094, 3101, 3131, 3174, 3180, 3182, 3200, 3206, 3214, 3229, 3541, 3556, 3588
Zero-point energy: 814.1 kJ/mol
Entropy at 298.15 K (vibrations below 60 cm^-1 counted as 60): 601.6 J/(mol K)
Rotational constants (GHz): 0.324, 0.207, 0.159

**C#CC/C=N/CC#N, C6H6N2**

Frequencies (harmonic, cm-1): 30, 79, 87, 211, 280, 306, 323, 355, 428, 549, 600, 651, 667, 833, 941, 961, 998, 1020, 1067, 1120, 1238, 1257, 1316, 1361, 1407, 1467, 1484, 1730, 2182, 2304, 3014, 3034, 3045, 3099, 3118, 3463
Zero-point energy: 275.3 kJ/mol
Entropy at 298.15 K (vibrations below 60 cm^-1 counted as 60): 382.2 J/(mol K)
Rotational constants (GHz): 10.747, 0.720, 0.694

**O=C(Nc1cnc2ccccc2n1)Nc1ccncc1C(F)F, C15H11F2N5O**

Frequencies (harmonic, cm-1): 15, 32, 53, 65, 72, 83, 121, 138, 149, 181, 209, 218, 260, 308, 317, 343, 363, 416, 418, 440, 490, 506, 538, 544, 545, 568, 569, 583, 586, 623, 685, 687, 728, 751, 765, 774, 777, 780, 808, 812, 861, 873, 886, 891, 919, 955, 962, 984, 1008, 1008, 1009, 1035, 1052, 1061, 1086, 1126, 1144, 1156, 1208, 1225, 1233, 1239, 1263, 1273, 1301, 1318, 1332, 1347, 1384, 1388, 1426, 1427, 1436, 1456, 1501, 1521, 1532, 1551, 1590, 1624, 1631, 1641, 1660, 1665, 1786, 3078, 3149, 3179, 3191, 3202, 3204, 3213, 3219, 3262, 3370, 3626
Zero-point energy: 657.9 kJ/mol
Entropy at 298.15 K (vibrations below 60 cm^-1 counted as 60): 576.9 J/(mol K)
Rotational constants (GHz): 0.469, 0.167, 0.125

**CC(=O)N[C@H]1C[C@H](N(C)C)CO1, C8H16N2O2**

Frequencies (harmonic, cm-1): 34, 43, 67, 67, 112, 140, 170, 202, 258, 270, 298, 334, 373, 406, 430, 463, 486, 501, 583, 628, 641, 763, 890, 903, 933, 942, 958, 1008, 1014, 1060, 1064, 1070, 1094, 1104, 1134, 1144, 1157, 1194, 1215, 1254, 1262, 1266, 1302, 1316, 1325, 1358, 1366, 1400, 1408, 1418, 1444, 1474, 1479, 1489, 1494, 1498, 1501, 1511, 1518, 1526, 1534, 1738, 2917, 2938, 2944, 3033, 3058, 3064, 3085, 3085, 3089, 3109, 3130, 3138, 3142, 3152, 3153, 3646
Zero-point energy: 644.3 kJ/mol
Entropy at 298.15 K (vibrations below 60 cm^-1 counted as 60): 479.8 J/(mol K)
Rotational constants (GHz): 1.773, 0.488, 0.437